Proton affinities, computed (isolated molecules, 298.15 K, from a machine-learned potential, ±2 kJ/mol):

**COC(=O)c1oc(C)cc1C(F)(F)F**

ion formed	atom	proton affinity (kJ/mol)
COC(=[OH+])c1oc(C)cc1C(F)(F)F	O	847.4
C[OH+]C(=O)c1oc(C)cc1C(F)(F)F	O	753.1

**COC(=O)CC(=O)CC(=O)OC**

ion formed	atom	proton affinity (kJ/mol)
COC(=O)CC(=O)CC(=[OH+])OC	O	878.1